## Conformers, calculated (isolated molecules, atoms numbered as in the SMILES, hydrogens last, ±0.1 kcal/mol)

### CC(=O)C/C=C/C(C)(C)C

conformer,shape,ΔE (kcal/mol)
1,C1-C2-C4-C5 81°; C2-C4-C5-C6 -114°; C5-C6-C7-C8 0°,0.00
2,C1-C2-C4-C5 179°; C2-C4-C5-C6 -122°; C5-C6-C7-C8 123°,0.24
3,C1-C2-C4-C5 67°; C2-C4-C5-C6 109°; C5-C6-C7-C8 1°,0.67
4,C1-C2-C4-C5 80°; C2-C4-C5-C6 18°; C5-C6-C7-C8 121°,1.01

### CSC[C@@](N)(O)C(F)F

conformer,shape,ΔE (kcal/mol)
1,C1-S2-C3-C4 -82°; S2-C3-C4-N5 -56°; C3-C4-N5-H15 56°; C3-C4-O6-H17 171°; C3-C4-C7-F8 -175°,0.00
2,C1-S2-C3-C4 -78°; S2-C3-C4-N5 -54°; C3-C4-N5-H15 48°; C3-C4-O6-H17 65°; C3-C4-C7-F8 -66°,1.06
3,C1-S2-C3-C4 -80°; S2-C3-C4-N5 66°; C3-C4-N5-H15 59°; C3-C4-O6-H17 72°; C3-C4-C7-F8 178°,1.12
4,C1-S2-C3-C4 -97°; S2-C3-C4-N5 -165°; C3-C4-N5-H15 61°; C3-C4-O6-H17 50°; C3-C4-C7-F8 170°,1.67
5,C1-S2-C3-C4 -154°; S2-C3-C4-N5 -67°; C3-C4-N5-H15 54°; C3-C4-O6-H17 -42°; C3-C4-C7-F8 -180°,2.62

18
CSC[C@@](N)(O)C(F)F conformer 1, 0.00 kcal/mol
C -1.791 1.806 1.048
S -0.330 1.124 1.853
C 0.696 0.736 0.423
C 0.375 -0.593 -0.252
N 0.459 -1.662 0.701
O -0.886 -0.441 -0.884
C 1.429 -0.885 -1.316
F 1.066 -2.024 -1.979
F 1.483 0.104 -2.234
H -2.310 1.048 0.471
H -2.433 2.177 1.843
H -1.509 2.636 0.404
H 1.719 0.700 0.794
H 0.615 1.540 -0.306
H -0.162 -1.466 1.477
H 0.198 -2.545 0.284
H -1.039 -1.216 -1.432
H 2.420 -1.038 -0.894

18
CSC[C@@](N)(O)C(F)F conformer 2, 1.06 kcal/mol
C 1.340 -0.407 -2.294
S 0.358 1.043 -1.863
C 0.395 0.980 -0.063
C -0.556 -0.036 0.571
N -1.885 0.160 0.102
O -0.144 -1.380 0.319
C -0.569 0.134 2.091
F 0.660 -0.201 2.587
F -0.802 1.412 2.449
H 1.479 -0.370 -3.371
H 0.831 -1.324 -2.019
H 2.314 -0.356 -1.812
H 0.114 1.977 0.270
H 1.415 0.788 0.270
H -1.877 0.242 -0.908
H -2.466 -0.629 0.354
H 0.703 -1.524 0.754
H -1.311 -0.510 2.562

18
CSC[C@@](N)(O)C(F)F conformer 3, 1.12 kcal/mol
C 0.272 -2.143 -1.497
S 0.661 -1.917 0.247
C -0.558 -0.681 0.733
C -0.269 0.781 0.382
N -0.266 0.979 -1.033
O -1.272 1.594 0.979
C 1.096 1.207 0.909
F 1.353 2.488 0.550
F 1.064 1.174 2.273
H 0.890 -2.970 -1.840
H 0.499 -1.249 -2.068
H -0.776 -2.416 -1.616
H -0.636 -0.763 1.817
H -1.533 -0.939 0.316
H -1.164 0.706 -1.412
H -0.140 1.964 -1.232
H -1.126 1.614 1.930
H 1.904 0.570 0.562

18
CSC[C@@](N)(O)C(F)F conformer 4, 1.67 kcal/mol
C 0.818 2.077 1.456
S 1.501 1.435 -0.083
C 0.041 0.703 -0.852
C -0.151 -0.809 -0.658
N -1.125 -1.242 -1.614
O 1.066 -1.498 -0.831
C -0.739 -1.142 0.714
F -1.094 -2.449 0.760
F 0.192 -0.957 1.684
H 1.627 2.617 1.944
H 0.477 1.281 2.109
H 0.011 2.775 1.244
H 0.168 0.861 -1.923
H -0.850 1.250 -0.545
H -0.781 -1.065 -2.548
H -1.272 -2.239 -1.523
H 1.729 -1.056 -0.285
H -1.616 -0.541 0.950

### C=CCNC(=O)NCC=C

conformer,shape,ΔE (kcal/mol)
1,C1-C2-C3-N4 120°; C2-C3-N4-C5 79°; C3-N4-C5-O6 13°; N4-C5-N7-C8 -166°; C5-N7-C8-C9 89°,0.00
2,C1-C2-C3-N4 120°; C2-C3-N4-C5 79°; C3-N4-C5-O6 13°; N4-C5-N7-C8 -169°; C5-N7-C8-C9 -157°,0.09
3,C1-C2-C3-N4 -6°; C2-C3-N4-C5 87°; C3-N4-C5-O6 15°; N4-C5-N7-C8 -165°; C5-N7-C8-C9 87°,0.28
4,C1-C2-C3-N4 121°; C2-C3-N4-C5 164°; C3-N4-C5-O6 -12°; N4-C5-N7-C8 167°; C5-N7-C8-C9 -85°,0.38
5,C1-C2-C3-N4 120°; C2-C3-N4-C5 160°; C3-N4-C5-O6 -10°; N4-C5-N7-C8 19°; C5-N7-C8-C9 -87°,0.45

### [N-]=[N+]=C/C=C\C(N)=O

conformer,shape,ΔE (kcal/mol)
1,N2-C3-C4-C5 180°; C4-C5-C6-N7 180°; C5-C6-N7-H12 6°,0.00
2,N2-C3-C4-C5 14°; C4-C5-C6-N7 -173°; C5-C6-N7-H12 173°,3.54
3,N2-C3-C4-C5 180°; C4-C5-C6-N7 -30°; C5-C6-N7-H12 -169°,4.41
4,N2-C3-C4-C5 22°; C4-C5-C6-N7 38°; C5-C6-N7-H12 18°,6.64

13
[N-]=[N+]=C/C=C\C(N)=O conformer 1, 0.00 kcal/mol
N 2.813 0.426 3.007
N 2.082 0.474 2.142
C 1.237 0.535 1.142
C 0.479 -0.634 0.827
C -0.435 -0.755 -0.159
C -0.794 0.340 -1.075
N -1.732 0.018 -2.009
O -0.299 1.458 -1.031
H 1.168 1.471 0.616
H 0.669 -1.501 1.449
H -0.932 -1.708 -0.283
H -2.199 -0.867 -2.006
H -2.056 0.744 -2.620

13
[N-]=[N+]=C/C=C\C(N)=O conformer 2, 3.54 kcal/mol
N 0.944 2.643 1.171
N 0.012 2.173 0.747
C -1.109 1.708 0.236
C -1.266 0.450 -0.421
C -0.497 -0.660 -0.505
C 0.744 -0.889 0.243
N 1.432 -2.017 -0.110
O 1.125 -0.171 1.157
H -1.905 2.432 0.251
H -2.202 0.413 -0.966
H -0.860 -1.468 -1.126
H 2.337 -2.142 0.306
H 1.245 -2.471 -0.983

13
[N-]=[N+]=C/C=C\C(N)=O conformer 3, 4.41 kcal/mol
N -2.392 -0.348 2.961
N -1.704 -0.369 2.060
C -0.898 -0.385 1.028
C -0.693 0.840 0.303
C 0.088 1.039 -0.778
C 0.939 0.045 -1.468
N 1.461 -0.969 -0.696
O 1.149 0.110 -2.664
H -0.529 -1.355 0.745
H -1.272 1.684 0.659
H 0.060 2.001 -1.267
H 2.168 -1.515 -1.161
H 1.624 -0.778 0.278

13
[N-]=[N+]=C/C=C\C(N)=O conformer 4, 6.64 kcal/mol
N 0.769 2.275 1.034
N 0.075 1.882 0.231
C -0.722 1.407 -0.693
C -0.523 0.110 -1.296
C 0.142 -0.976 -0.857
C 0.787 -1.190 0.462
N 0.122 -0.683 1.544
O 1.839 -1.794 0.572
H -1.417 2.128 -1.087
H -0.967 0.043 -2.282
H 0.273 -1.805 -1.537
H -0.851 -0.451 1.462
H 0.472 -0.946 2.448